Deprotonation enthalpies of N#CCS(=O)(=O)NCO, calculated (isolated molecules, 298.15 K, machine-learned potential, ±0.02 eV)

ion formed: atom, deprotonation enthalpy (eV)
N#CCS(=O)(=O)[N-]CO: N, 14.300
N#C[CH-]S(=O)(=O)NCO: C, 14.433
N#CCS(=O)(=O)NC[O-]: O, 14.819